# Calculated proton affinities (isolated molecules, 298.15 K, machine-learned potential, ±2 kJ/mol)

## COc1ccc2c(CO)c[nH]c2c1

ion formed,atom,proton affinity (kJ/mol)
C[OH+]c1ccc2c(CO)c[nH]c2c1,O,812

## COc1ccc2c(Cc3ccccc3)c[nH]c2c1

ion formed,atom,proton affinity (kJ/mol)
C[OH+]c1ccc2c(Cc3ccccc3)c[nH]c2c1,O,818

## COc1ccc2c(Cl)c[nH]c2c1

ion formed,atom,proton affinity (kJ/mol)
C[OH+]c1ccc2c(Cl)c[nH]c2c1,O,798

## COc1ccc2c(F)c[nH]c2c1

ion formed,atom,proton affinity (kJ/mol)
C[OH+]c1ccc2c(F)c[nH]c2c1,O,797

## COc1ccc2c(N(C)C)c[nH]c2c1

ion formed,atom,proton affinity (kJ/mol)
COc1ccc2c([NH+](C)C)c[nH]c2c1,N,965
C[OH+]c1ccc2c(N(C)C)c[nH]c2c1,O,818

## COc1ccc2c(O)c[nH]c2c1

ion formed,atom,proton affinity (kJ/mol)
C[OH+]c1ccc2c(O)c[nH]c2c1,O,812
COc1ccc2c([OH2+])c[nH]c2c1,O,776

## COc1ccc2c(OC)c[nH]c2c1

ion formed,atom,proton affinity (kJ/mol)
COc1c[nH]c2cc([OH+]C)ccc12,O,816
COc1ccc2c([OH+]C)c[nH]c2c1,O,810

## COc1ccc2c(S)c[nH]c2c1

ion formed,atom,proton affinity (kJ/mol)
COc1ccc2c([SH2+])c[nH]c2c1,S,832
C[OH+]c1ccc2c(S)c[nH]c2c1,O,805